Relaxed molecules: computed positions (Å); atoms in the order of the SMILES, hydrogens last

19
C5H9NO4
C -2.617 -0.758 1.065
O -1.250 -0.423 0.982
C -1.066 0.939 0.680
C 0.427 1.190 0.568
C 1.023 0.427 -0.567
O 0.539 0.764 -1.753
C 1.971 -0.517 -0.362
N 2.543 -1.255 -1.428
O 2.167 -1.020 -2.595
O 3.383 -2.097 -1.160
H -3.112 -0.196 1.863
H -3.130 -0.552 0.121
H -2.677 -1.819 1.282
H -1.488 1.568 1.471
H -1.563 1.193 -0.262
H 0.596 2.253 0.393
H 0.915 0.908 1.499
H 1.001 0.191 -2.406
H 2.338 -0.792 0.608

Bonds of each atom but hydrogen, with their lengths:
C1: O2 1.410, H11 1.094, H12 1.094, H13 1.085
O2: C1 1.410, C3 1.407
C3: O2 1.407, C4 1.518, H14 1.095, H15 1.095
C4: C3 1.518, C5 1.492, H16 1.090, H17 1.088
C5: C4 1.492, O6 1.325, C7 1.353
O6: C5 1.325, H18 0.984
C7: C5 1.353, N8 1.417, H19 1.073
N8: C7 1.417, O9 1.248, O10 1.219
O9: N8 1.248
O10: N8 1.219

Double bonds: C5=C7, N8=O9

C5=C7 Z: O6 and N8 on the same side

SMILES: COCC/C(O)=C/[N+](=O)[O-]


27
C14H11ClO
Cl 0.468 -4.309 3.708
C 0.736 -2.728 3.053
C 1.320 -1.750 3.845
C 1.529 -0.485 3.309
C 1.165 -0.189 1.995
C 1.400 1.162 1.463
C 1.151 1.521 0.224
C 0.859 1.839 -1.008
C -0.505 2.331 -1.435
C -1.173 1.366 -2.348
C -2.250 0.552 -2.218
C -2.360 -0.173 -3.450
C -1.339 0.256 -4.228
O -0.601 1.195 -3.574
C 0.576 -1.194 1.220
C 0.363 -2.459 1.741
H 1.604 -1.976 4.861
H 1.984 0.282 3.920
H 1.812 1.894 2.150
H 1.608 1.723 -1.785
H -1.136 2.471 -0.560
H -0.404 3.295 -1.937
H -2.886 0.479 -1.353
H -3.100 -0.907 -3.717
H -1.014 0.012 -5.221
H 0.284 -0.976 0.201
H -0.092 -3.236 1.143

Bonds of each atom but hydrogen, with their lengths:
Cl1: C2 1.732
C2: Cl1 1.732, C3 1.387, C16 1.390
C3: C2 1.387, C4 1.390, H17 1.079
C4: C3 1.390, C5 1.395, H18 1.081
C5: C4 1.395, C6 1.471, C15 1.399
C6: C5 1.471, C7 1.314, H19 1.085
C7: C6 1.314, C8 1.305
C8: C7 1.305, C9 1.512, H20 1.085
C9: C8 1.512, C10 1.487, H21 1.088, H22 1.092
C10: C9 1.487, C11 1.356, O14 1.364
C11: C10 1.356, C12 1.434, H23 1.076
C12: C11 1.434, C13 1.353, H24 1.076
C13: C12 1.353, O14 1.362, H25 1.073
O14: C10 1.364, C13 1.362
C15: C5 1.399, C16 1.385, H26 1.082
C16: C2 1.390, C15 1.385, H27 1.081

Double bonds: C6=C7, C7=C8
Aromatic bonds: C2:C3, C2:C16, C3:C4, C4:C5, C5:C15, C10:C11, C10:O14, C11:C12, C12:C13, C13:O14, C15:C16

SMILES: Clc1ccc(C=C=CCc2ccco2)cc1


31
C15H14O2
O -1.180 -1.800 -1.711
C -0.706 -0.558 -1.255
C 0.750 -0.637 -0.913
C 1.279 -0.257 0.253
C 2.695 -0.345 0.628
C 3.109 0.260 1.817
C 4.439 0.217 2.219
C 5.380 -0.441 1.436
C 4.979 -1.055 0.252
C 3.653 -1.009 -0.148
O -1.408 -0.108 -0.125
C -2.675 0.381 -0.312
C -3.204 1.092 0.763
C -4.479 1.632 0.675
C -5.232 1.470 -0.485
C -4.698 0.755 -1.548
C -3.423 0.198 -1.471
H -0.950 -2.456 -1.046
H -0.877 0.129 -2.086
H 1.360 -1.049 -1.707
H 0.618 0.169 0.997
H 2.378 0.771 2.430
H 4.739 0.694 3.142
H 6.415 -0.480 1.746
H 5.704 -1.575 -0.358
H 3.359 -1.501 -1.064
H -2.603 1.213 1.652
H -4.880 2.184 1.512
H -6.224 1.894 -0.556
H -5.279 0.610 -2.448
H -3.040 -0.393 -2.289

Bonds of each atom but hydrogen, with their lengths:
O1: C2 1.405, H18 0.962
C2: O1 1.405, C3 1.498, O11 1.404, H19 1.092
C3: C2 1.498, C4 1.336, H20 1.083
C4: C3 1.336, C5 1.467, H21 1.083
C5: C4 1.467, C6 1.397, C10 1.400
C6: C5 1.397, C7 1.390, H22 1.082
C7: C6 1.390, C8 1.390, H23 1.081
C8: C7 1.390, C9 1.393, H24 1.081
C9: C8 1.393, C10 1.386, H25 1.081
C10: C5 1.400, C9 1.386, H26 1.081
O11: C2 1.404, C12 1.371
C12: O11 1.371, C13 1.393, C17 1.392
C13: C12 1.393, C14 1.387, H27 1.080
C14: C13 1.387, C15 1.392, H28 1.080
C15: C14 1.392, C16 1.388, H29 1.081
C16: C15 1.388, C17 1.393, H30 1.081
C17: C12 1.392, C16 1.393, H31 1.079

Double bond: C3=C4
Aromatic bonds: C5:C6, C5:C10, C6:C7, C7:C8, C8:C9, C9:C10, C12:C13, C12:C17, C13:C14, C14:C15, C15:C16, C16:C17

C2 [C@H]: H19, C3, O11 anticlockwise seen from O1
C3=C4 E: C2 and C5 on opposite sides

SMILES: O[C@H](/C=C/c1ccccc1)Oc1ccccc1


23
C9H10FN3
N -2.400 -0.668 -2.012
C -1.864 -1.039 -1.057
C -1.191 -1.459 0.201
N -1.501 -2.862 0.393
N -1.611 -0.644 1.333
C 0.333 -1.326 0.030
C 0.814 0.088 -0.128
C 0.824 0.700 -1.383
C 1.241 2.016 -1.536
C 1.651 2.713 -0.414
F 2.059 3.985 -0.552
C 1.662 2.143 0.846
C 1.239 0.825 0.979
H -1.168 -3.134 1.310
H -2.502 -3.013 0.374
H -2.619 -0.676 1.432
H -1.350 0.326 1.194
H 0.773 -1.775 0.922
H 0.617 -1.934 -0.828
H 0.498 0.145 -2.252
H 1.253 2.499 -2.502
H 1.996 2.721 1.694
H 1.242 0.361 1.956

Bonds of each atom but hydrogen, with their lengths:
N1: C2 1.156
C2: N1 1.156, C3 1.487
C3: C2 1.487, N4 1.450, N5 1.457, C6 1.539
N4: C3 1.450, H14 1.013, H15 1.013
N5: C3 1.457, H16 1.013, H17 1.014
C6: C3 1.539, C7 1.502, H18 1.091, H19 1.089
C7: C6 1.502, C8 1.396, C13 1.396
C8: C7 1.396, C9 1.389, H20 1.081
C9: C8 1.389, C10 1.383, H21 1.080
C10: C9 1.383, F11 1.343, C12 1.383
F11: C10 1.343
C12: C10 1.383, C13 1.391, H22 1.079
C13: C7 1.396, C12 1.391, H23 1.082

Triple bond: N1#C2
Aromatic bonds: C7:C8, C7:C13, C8:C9, C9:C10, C10:C12, C12:C13

SMILES: N#CC(N)(N)Cc1ccc(F)cc1


33
C12H16N2O3
C 1.678 -2.575 -0.841
C 2.385 -1.308 -0.471
O 2.830 -1.050 0.622
O 2.435 -0.455 -1.508
C 2.984 0.841 -1.194
N 2.153 1.564 -0.296
C 0.999 2.139 -0.741
O 0.762 2.378 -1.907
C -0.034 2.397 0.359
N 0.621 2.618 1.644
C -0.907 1.161 0.411
C -0.561 0.064 1.196
C -1.343 -1.087 1.177
C -2.477 -1.176 0.377
C -3.323 -2.417 0.353
C -2.814 -0.073 -0.412
C -2.041 1.079 -0.398
H 1.878 -3.334 -0.093
H 1.985 -2.911 -1.828
H 0.608 -2.368 -0.870
H 3.969 0.709 -0.755
H 3.027 1.354 -2.146
H 2.186 1.325 0.684
H -0.638 3.237 0.010
H -0.066 2.613 2.386
H 1.077 3.520 1.656
H 0.322 0.103 1.819
H -1.060 -1.930 1.796
H -4.348 -2.198 0.653
H -3.361 -2.846 -0.649
H -2.929 -3.173 1.029
H -3.693 -0.119 -1.043
H -2.307 1.919 -1.024

Bonds of each atom but hydrogen, with their lengths:
C1: C2 1.497, H18 1.084, H19 1.087, H20 1.090
C2: C1 1.497, O3 1.208, O4 1.344
O3: C2 1.208
O4: C2 1.344, C5 1.442
C5: O4 1.442, N6 1.421, H21 1.086, H22 1.082
N6: C5 1.421, C7 1.364, H23 1.009
C7: N6 1.364, O8 1.214, C9 1.531
O8: C7 1.214
C9: C7 1.531, N10 1.459, C11 1.514, H24 1.092
N10: C9 1.459, H25 1.011, H26 1.011
C11: C9 1.514, C12 1.393, C17 1.395
C12: C11 1.393, C13 1.392, H27 1.081
C13: C12 1.392, C14 1.391, H28 1.083
C14: C13 1.391, C15 1.502, C16 1.397
C15: C14 1.502, H29 1.090, H30 1.091, H31 1.088
C16: C14 1.397, C17 1.387, H32 1.083
C17: C11 1.395, C16 1.387, H33 1.081

Double bonds: C2=O3, C7=O8
Aromatic bonds: C11:C12, C11:C17, C12:C13, C13:C14, C14:C16, C16:C17

C9 [C@H]: H24, N10, C11 anticlockwise seen from C7

SMILES: CC(=O)OCNC(=O)[C@H](N)c1ccc(C)cc1


24
C8H12O3S
C 2.047 -1.928 0.877
S 1.895 -0.641 -0.322
O 3.041 0.214 -0.212
O 1.574 -1.250 -1.583
C 0.467 0.301 0.200
C 0.205 1.382 -0.848
C -0.882 2.326 -0.349
C -2.038 1.584 0.254
C -1.990 0.298 0.607
C -0.767 -0.572 0.453
C -1.061 -1.589 -0.643
O -1.247 -2.756 -0.400
H 2.149 -1.489 1.865
H 1.189 -2.593 0.812
H 2.956 -2.460 0.607
H 0.765 0.773 1.140
H 1.125 1.927 -1.055
H -0.109 0.907 -1.778
H -1.236 2.947 -1.172
H -0.472 3.014 0.394
H -2.953 2.137 0.423
H -2.865 -0.183 1.026
H -0.635 -1.152 1.367
H -1.156 -1.193 -1.665

Bonds of each atom but hydrogen, with their lengths:
C1: S2 1.766, H13 1.086, H14 1.087, H15 1.087
S2: C1 1.766, O3 1.434, O4 1.437, C5 1.789
O3: S2 1.434
O4: S2 1.437
C5: S2 1.789, C6 1.528, C10 1.533, H16 1.093
C6: C5 1.528, C7 1.524, H17 1.089, H18 1.090
C7: C6 1.524, C8 1.500, H19 1.090, H20 1.092
C8: C7 1.500, C9 1.334, H21 1.082
C9: C8 1.334, C10 1.509, H22 1.083
C10: C5 1.533, C9 1.509, C11 1.524, H23 1.091
C11: C10 1.524, O12 1.206, H24 1.100
O12: C11 1.206

Double bonds: S2=O3, S2=O4, C8=C9, C11=O12

SMILES: CS(=O)(=O)[C@H]1CCC=C[C@H]1C=O